## Reaction energies (calculated, isolated molecules, 298.15 K, from a machine-learned potential, ±0.03 eV)

reaction                                               reaction enthalpy (eV)  Gibbs energy of reaction (eV)  log10 K
O=S(=O)(O)OCC(F)F + C = CCOS(=O)(=O)O + FCF            0.153                   0.071                          -1.2
O=S(=O)(O)OCC(F)F + ClCl = O=S(=O)(O)OCC(F)(F)Cl + Cl  -1.224                  -1.181                         20.0
O=S(=O)(O)OCC(F)F + ClCl = O=S(=O)(O)OC(Cl)C(F)F + Cl  -1.085                  -1.035                         17.5
O=S(=O)(O)OCC(F)F + C = CC(F)F + COS(=O)(=O)O          -0.022                  -0.116                         2.0